Molecules relaxed and distorted, calculated positions (Å). Atoms in the order of the SMILES, hydrogens last

# C/N=C(\C)CC(=O)O

0.400 eV higher:
atom	x (Å)	y (Å)	z (Å)
C1	1.217	-1.883	0.094
N2	0.671	-0.559	-0.424
C3	-0.164	0.050	0.244
C4	-0.763	-0.460	1.519
C5	-0.699	1.311	-0.270
C6	-0.234	1.944	-1.613
O7	-0.716	2.995	-1.941
O8	0.709	1.274	-2.290
H9	1.803	-1.704	0.941
H10	0.425	-2.542	0.270
H11	1.877	-2.272	-0.702
H12	-1.190	-1.428	1.422
H13	0.056	-0.557	2.273
H14	-1.447	0.205	1.979
H15	-0.564	2.079	0.530
H16	-1.808	1.197	-0.355
H17	0.872	0.403	-1.769

Relaxed:
atom	x (Å)	y (Å)	z (Å)
C1	1.217	-1.865	0.054
N2	0.690	-0.606	-0.447
C3	-0.184	0.021	0.239
C4	-0.723	-0.466	1.555
C5	-0.735	1.330	-0.258
C6	-0.247	1.937	-1.572
O7	-0.699	2.988	-1.942
O8	0.670	1.271	-2.261
H9	1.793	-1.706	0.967
H10	0.421	-2.577	0.273
H11	1.873	-2.294	-0.696
H12	-1.214	-1.432	1.431
H13	0.089	-0.606	2.270
H14	-1.439	0.236	1.973
H15	-0.574	2.089	0.511
H16	-1.821	1.244	-0.341
H17	0.881	0.440	-1.760

# COC[C@H]1NC(=O)[C@@H]1CC#N

Relaxed:
atom	x (Å)	y (Å)	z (Å)
C1	-0.863	2.078	2.610
O2	-0.263	1.807	1.362
C3	-0.437	0.463	0.981
C4	0.248	0.275	-0.343
N5	1.707	0.392	-0.296
C6	1.963	-0.885	-0.705
O7	2.970	-1.503	-0.923
C8	0.454	-1.189	-0.800
C9	-0.027	-1.556	-2.194
C10	-1.488	-1.581	-2.254
N11	-2.644	-1.574	-2.256
H12	-0.697	3.129	2.827
H13	-0.416	1.470	3.401
H14	-1.938	1.882	2.578
H15	0.007	-0.207	1.728
H16	-1.503	0.219	0.885
H17	-0.206	0.917	-1.099
H18	2.310	1.153	-0.032
H19	0.125	-1.922	-0.064
H20	0.340	-0.834	-2.924
H21	0.362	-2.534	-2.478

0.223 eV higher:
atom	x (Å)	y (Å)	z (Å)
C1	-0.869	2.075	2.583
O2	-0.273	1.824	1.340
C3	-0.417	0.475	0.972
C4	0.212	0.252	-0.332
N5	1.724	0.392	-0.300
C6	1.958	-0.867	-0.698
O7	2.960	-1.516	-0.937
C8	0.469	-1.198	-0.817
C9	-0.049	-1.567	-2.203
C10	-1.493	-1.561	-2.265
N11	-2.633	-1.580	-2.239
H12	-0.698	3.130	2.806
H13	-0.401	1.466	3.424
H14	-1.922	1.883	2.592
H15	0.009	-0.207	1.744
H16	-1.485	0.225	0.879
H17	-0.197	0.938	-1.068
H18	2.285	1.175	0.012
H19	0.122	-1.935	-0.058
H20	0.359	-0.833	-2.909
H21	0.335	-2.524	-2.484

# C=CC[C@](N)(C#N)COc1ccccc1

0.288 eV higher:
atom	x (Å)	y (Å)	z (Å)
C1	-1.260	-4.533	1.451
C2	-1.680	-3.277	1.583
C3	-1.511	-2.232	0.524
C4	-0.473	-1.165	0.913
N5	0.831	-1.791	1.033
C6	-0.910	-0.504	2.170
N7	-1.254	-0.028	3.167
C8	-0.403	-0.118	-0.189
O9	0.583	0.818	0.187
C10	0.828	1.851	-0.673
C11	1.792	2.766	-0.254
C12	2.111	3.845	-1.060
C13	1.473	4.025	-2.287
C14	0.474	3.121	-2.769
C15	0.182	2.017	-1.893
H16	-1.395	-5.257	2.242
H17	-0.778	-4.871	0.543
H18	-2.156	-2.963	2.505
H19	-2.464	-1.734	0.333
H20	-1.162	-2.690	-0.401
H21	1.523	-1.102	1.292
H22	0.809	-2.509	1.747
H23	-1.374	0.370	-0.308
H24	-0.123	-0.622	-1.117
H25	2.273	2.614	0.702
H26	2.859	4.553	-0.731
H27	1.722	4.869	-2.914
H28	0.011	3.238	-3.642
H29	-0.568	1.319	-2.230

Relaxed:
atom	x (Å)	y (Å)	z (Å)
C1	-1.260	-4.533	1.451
C2	-1.680	-3.277	1.583
C3	-1.511	-2.232	0.524
C4	-0.473	-1.165	0.913
N5	0.831	-1.791	1.033
C6	-0.910	-0.504	2.170
N7	-1.254	-0.028	3.167
C8	-0.403	-0.118	-0.189
O9	0.583	0.818	0.187
C10	0.828	1.851	-0.673
C11	1.792	2.766	-0.254
C12	2.111	3.845	-1.060
C13	1.473	4.025	-2.287
C14	0.514	3.111	-2.693
C15	0.182	2.017	-1.893
H16	-1.395	-5.257	2.242
H17	-0.778	-4.871	0.543
H18	-2.156	-2.963	2.505
H19	-2.464	-1.734	0.333
H20	-1.162	-2.690	-0.401
H21	1.523	-1.102	1.292
H22	0.809	-2.509	1.747
H23	-1.374	0.370	-0.308
H24	-0.123	-0.622	-1.117
H25	2.273	2.614	0.702
H26	2.859	4.553	-0.731
H27	1.722	4.869	-2.914
H28	0.011	3.238	-3.642
H29	-0.568	1.319	-2.230

# O=C(CCF)COc1ccccc1

2.052 eV higher:
atom	x (Å)	y (Å)	z (Å)
O1	1.192	2.397	1.376
C2	0.231	1.893	0.893
C3	-0.712	1.019	1.725
C4	-0.389	1.000	3.138
F5	-1.251	0.234	3.834
C6	0.040	1.973	-0.586
O7	-0.748	0.990	-1.155
C8	-0.221	-0.256	-1.330
C9	1.113	-0.562	-1.081
C10	1.599	-1.793	-1.172
C11	0.810	-2.720	-1.749
C12	-0.563	-2.472	-1.997
C13	-0.997	-1.169	-1.878
H14	-1.761	1.437	1.606
H15	-0.770	-0.039	1.364
H16	-0.418	2.065	3.608
H17	0.492	0.563	3.284
H18	-0.626	2.929	-0.672
H19	0.832	2.152	-1.064
H20	1.750	0.287	-0.594
H21	2.563	-2.010	-0.912
H22	1.213	-3.780	-1.912
H23	-1.172	-3.260	-2.575
H24	-2.021	-0.946	-2.155

Relaxed:
atom	x (Å)	y (Å)	z (Å)
O1	1.201	2.398	1.397
C2	0.245	1.844	0.902
C3	-0.734	1.032	1.705
C4	-0.388	1.037	3.173
F5	-1.326	0.274	3.854
C6	-0.036	2.017	-0.585
O7	-0.829	0.995	-1.142
C8	-0.234	-0.224	-1.323
C9	1.083	-0.512	-0.978
C10	1.577	-1.798	-1.201
C11	0.777	-2.783	-1.756
C12	-0.541	-2.480	-2.096
C13	-1.047	-1.209	-1.882
H14	-1.738	1.428	1.540
H15	-0.746	0.010	1.320
H16	-0.408	2.043	3.587
H17	0.594	0.602	3.352
H18	-0.617	2.933	-0.699
H19	0.910	2.144	-1.112
H20	1.731	0.233	-0.541
H21	2.600	-2.019	-0.931
H22	1.169	-3.775	-1.922
H23	-1.177	-3.239	-2.528
H24	-2.065	-0.955	-2.139

# COC(=O)/N=C\C=C\SC

Relaxed:
atom	x (Å)	y (Å)	z (Å)
C1	-2.250	0.689	3.368
O2	-0.950	0.239	2.974
C3	-0.968	-0.776	2.100
O4	-1.969	-1.277	1.657
N5	0.335	-1.215	1.851
C6	0.856	-0.990	0.705
C7	0.271	-0.254	-0.398
C8	0.972	-0.079	-1.531
S9	0.389	0.794	-2.908
C10	1.778	0.572	-4.036
H11	-2.816	1.027	2.504
H12	-2.075	1.508	4.056
H13	-2.794	-0.115	3.858
H14	1.855	-1.391	0.541
H15	-0.734	0.136	-0.293
H16	1.971	-0.493	-1.620
H17	2.686	0.994	-3.614
H18	1.524	1.111	-4.944
H19	1.918	-0.479	-4.272

0.667 eV higher:
atom	x (Å)	y (Å)	z (Å)
C1	-2.250	0.689	3.368
O2	-0.950	0.239	2.974
C3	-0.968	-0.776	2.100
O4	-1.969	-1.277	1.657
N5	0.335	-1.215	1.851
C6	0.856	-0.990	0.705
C7	0.151	-0.207	-0.385
C8	0.972	-0.079	-1.531
S9	0.389	0.794	-2.908
C10	1.778	0.572	-4.036
H11	-2.816	1.027	2.504
H12	-2.075	1.508	4.056
H13	-2.794	-0.115	3.858
H14	1.855	-1.391	0.541
H15	-0.734	0.136	-0.293
H16	1.971	-0.493	-1.620
H17	2.686	0.994	-3.614
H18	1.524	1.111	-4.944
H19	1.918	-0.479	-4.272

# C#CCC(=O)[C@H](O)P(C)C

Relaxed:
atom	x (Å)	y (Å)	z (Å)
C1	-0.320	-1.570	-3.304
C2	0.257	-1.734	-2.260
C3	0.970	-1.916	-1.000
C4	1.417	-0.616	-0.353
O5	2.491	-0.536	0.208
C6	0.482	0.563	-0.344
O7	1.136	1.699	0.153
P8	-1.061	0.086	0.629
C9	-1.852	1.739	0.629
C10	-0.328	0.097	2.311
H11	-0.831	-1.435	-4.225
H12	0.313	-2.422	-0.287
H13	1.856	-2.531	-1.137
H14	0.134	0.743	-1.365
H15	1.986	1.379	0.488
H16	-2.695	1.720	1.318
H17	-1.148	2.512	0.930
H18	-2.234	1.961	-0.367
H19	0.233	1.012	2.494
H20	0.329	-0.762	2.442
H21	-1.134	0.016	3.039

3.453 eV higher:
atom	x (Å)	y (Å)	z (Å)
C1	-0.265	-1.583	-3.204
C2	0.193	-1.863	-2.205
C3	1.117	-1.888	-0.998
C4	1.427	-0.640	-0.404
O5	2.480	-0.611	0.299
C6	0.516	0.531	-0.357
O7	1.043	1.736	0.174
P8	-1.065	0.183	0.574
C9	-1.704	1.823	0.643
C10	-0.410	0.084	2.348
H11	-0.755	-1.392	-4.286
H12	0.165	-2.486	-0.149
H13	1.941	-2.488	-1.182
H14	0.026	0.676	-1.413
H15	1.927	1.316	0.518
H16	-2.678	1.783	1.222
H17	-1.141	2.587	0.946
H18	-2.267	1.968	-0.357
H19	0.283	1.045	2.397
H20	0.354	-0.734	2.483
H21	-1.196	-0.004	2.954